**Calculated vibrations (isolated molecules, harmonic)**

COC(=O)[C@@H]1C[N@@]1F, C4H6FNO2:

Frequencies (harmonic, cm-1): 51, 124, 156, 167, 246, 317, 355, 432, 472, 675, 724, 819, 855, 875, 943, 1026, 1043, 1097, 1134, 1153, 1187, 1213, 1228, 1265, 1425, 1468, 1487, 1497, 1508, 1802, 3070, 3155, 3159, 3187, 3233, 3271
Zero-point energy: 274 kJ/mol
Entropy at 298.15 K (vibrations below 60 cm^-1 counted as 60): 371.5 J/(mol K)
Rotational constants (GHz): 5.242, 1.137, 1.026

COC(=O)[C@@H]1C[N@]1F, C4H6FNO2:

Frequencies (harmonic, cm-1): 46, 130, 160, 188, 211, 316, 409, 449, 493, 644, 748, 798, 835, 867, 959, 1034, 1041, 1103, 1125, 1174, 1186, 1213, 1231, 1265, 1423, 1476, 1487, 1497, 1508, 1806, 3070, 3152, 3154, 3186, 3206, 3260
Zero-point energy: 274 kJ/mol
Entropy at 298.15 K (vibrations below 60 cm^-1 counted as 60): 369.0 J/(mol K)
Rotational constants (GHz): 4.355, 1.355, 1.319

O=C1OC[C@@H](CCO)[C@H]1[C@@H]1CO1, C8H12O4:

Frequencies (harmonic, cm-1): 67, 77, 85, 118, 158, 197, 206, 254, 269, 298, 387, 421, 445, 501, 547, 646, 688, 735, 790, 862, 874, 894, 913, 939, 985, 999, 1056, 1064, 1089, 1107, 1120, 1128, 1167, 1174, 1190, 1200, 1219, 1244, 1260, 1266, 1296, 1311, 1332, 1349, 1375, 1406, 1426, 1434, 1461, 1490, 1523, 1529, 1538, 1837, 3006, 3030, 3033, 3053, 3068, 3092, 3113, 3126, 3135, 3171, 3229, 3857
Zero-point energy: 526 kJ/mol
Entropy at 298.15 K (vibrations below 60 cm^-1 counted as 60): 441.5 J/(mol K)
Rotational constants (GHz): 1.366, 0.759, 0.631

C=CCC(=O)c1cccc(N(C)C)c1, C12H15NO:

Frequencies (harmonic, cm-1): 27, 52, 65, 85, 118, 126, 159, 173, 188, 232, 277, 291, 320, 410, 414, 424, 469, 514, 521, 554, 575, 640, 674, 698, 764, 787, 850, 887, 897, 935, 940, 956, 985, 985, 1008, 1016, 1066, 1087, 1122, 1135, 1135, 1156, 1184, 1199, 1236, 1245, 1272, 1323, 1339, 1356, 1358, 1386, 1446, 1450, 1472, 1476, 1491, 1498, 1504, 1519, 1533, 1541, 1626, 1652, 1698, 1743, 2985, 2993, 3021, 3078, 3088, 3094, 3136, 3143, 3146, 3181, 3188, 3215, 3224, 3232, 3237
Zero-point energy: 641 kJ/mol
Entropy at 298.15 K (vibrations below 60 cm^-1 counted as 60): 499.7 J/(mol K)
Rotational constants (GHz): 1.688, 0.322, 0.275

O=C(O)C[C@@H](O)C(=O)CC1CC1, C8H12O4:

Frequencies (harmonic, cm-1): 22, 39, 52, 79, 94, 132, 198, 245, 288, 353, 356, 373, 430, 501, 520, 551, 574, 618, 673, 731, 778, 796, 815, 855, 868, 903, 932, 969, 1003, 1017, 1052, 1076, 1125, 1130, 1144, 1154, 1182, 1201, 1226, 1233, 1268, 1290, 1325, 1332, 1361, 1424, 1427, 1437, 1452, 1462, 1477, 1522, 1768, 1789, 3033, 3061, 3072, 3078, 3135, 3142, 3148, 3180, 3229, 3243, 3764, 3776
Zero-point energy: 517 kJ/mol
Entropy at 298.15 K (vibrations below 60 cm^-1 counted as 60): 465.9 J/(mol K)
Rotational constants (GHz): 1.573, 0.542, 0.497